Reaction thermochemistry (calculated, gas phase, 298.15 K, machine-learned potential, ±0.7 kcal/mol):

reaction,type,heat of reaction (kcal/mol)
O=C(O)c1ccc(Br)s1 + Cl (hydrogen chloride) ⇌ O=C(O)c1ccc(Cl)s1 + Br (hydrogen bromide),exchange of bromine for chlorine,1.6
O=C(O)c1ccc(Br)s1 + O[N+](=O)[O-] (nitric acid) ⇌ O=C(O)c1sc(Br)cc1[N+](=O)[O-] + O (water),nitration of the aromatic ring with nitric acid,-22.0
O=C(O)c1ccc(CO)s1 ⇌ OCc1cccs1 (2-hydroxymethylthiophene) + O=C=O (carbon dioxide),loss of carbon dioxide,-4.6
O=C(O)c1ccc(CO)s1 + O[N+](=O)[O-] (nitric acid) ⇌ O=C(O)c1cc([N+](=O)[O-])c(CO)s1 + O (water),nitration of the aromatic ring with nitric acid,-29.1